**Isomers of C11H18F2O4, calculated (gas phase, 298.15 K, ±1.1 kJ/mol)**

isomer: relative enthalpy (kJ/mol)
C[C@]1(O)CC[C@](CO)(C(F)F)CC[C@@H]1C(=O)O: 11
C[C@]1(O)CC[C@@](CO)(C(F)F)CC[C@@H]1C(=O)O: 9
C[C@]1(O)CC[C@@](CO)(C(F)F)CC[C@H]1C(=O)O: 0
C[C@]1(O)CC[C@](CO)(C(F)F)CC[C@H]1C(=O)O: 0